# Calculated reaction enthalpies from bond strengths (gas phase, 298.15 K, bond dissociation enthalpies in kcal/mol, ±0.6 kcal/mol)

CC(=O)c1c[nH]c2cc(C)ccc12 + hydrogen fluoride, F → Cc1ccc2c(F)c[nH]c2c1 + acetaldehyde, CC=O; broken C-C in CC(=O)c1c[nH]c2cc(C)ccc12 107.8, F-H in hydrogen fluoride, F 136.3; formed C-F in Cc1ccc2c(F)c[nH]c2c1 127.5, C-H in acetaldehyde, CC=O 89.1; ΔH 244.1 - 216.6 = 27.5 kcal/mol

CC(=O)c1c[nH]c2cc(C3CC3)ccc12 + ammonia, N → CC(=O)c1c[nH]c2cc(N)ccc12 + cyclopropane, C1CC1; broken C-C in CC(=O)c1c[nH]c2cc(C3CC3)ccc12 112.7, N-H in ammonia, N 107.2; formed C-N in CC(=O)c1c[nH]c2cc(N)ccc12 103.6, C-H in cyclopropane, C1CC1 108.7; ΔH 219.9 - 212.3 = 7.6 kcal/mol

CC(=O)c1c[nH]c2cc(C=O)ccc12 + methane, C → Cc1c[nH]c2cc(C=O)ccc12 + acetaldehyde, CC=O; broken C-C in CC(=O)c1c[nH]c2cc(C=O)ccc12 107.6, C-H in methane, C 104.7; formed C-C in Cc1c[nH]c2cc(C=O)ccc12 110.9, C-H in acetaldehyde, CC=O 89.1; ΔH 212.3 - 200.0 = 12.3 kcal/mol

CC(=O)c1c[nH]c2cc(Cl)ccc12 + hydrogen bromide, Br → bromomethane, CBr + O=Cc1c[nH]c2cc(Cl)ccc12; broken C-C in CC(=O)c1c[nH]c2cc(Cl)ccc12 84.6, Br-H in hydrogen bromide, Br 87.2; formed C-Br in bromomethane, CBr 70.2, C-H in O=Cc1c[nH]c2cc(Cl)ccc12 90.2; ΔH 171.8 - 160.4 = 11.4 kcal/mol